# Calculated enthalpies of isomers (gas phase, 298.15 K, from a machine-learned potential, ±0.011 eV)

## C11H15NO

isomer: ΔH relative to the lowest isomer listed (eV)
- CC(C)[C@H](O)/C=C/c1ccncc1: 0.000
- CC(C)[C@H](O)/C=C\c1ccncc1: 0.125

## C14H19ClSi

- C[Si](C)(C)/C=C/[C@H]1C[C@H]1c1ccc(Cl)cc1: 0.000
- C[Si](C)(C)/C=C/[C@H]1C[C@@H]1c1ccc(Cl)cc1: 0.008
- C[Si](C)(C)/C=C\[C@H]1C[C@@H]1c1ccc(Cl)cc1: 0.029
- C[Si](C)(C)/C=C\[C@H]1C[C@H]1c1ccc(Cl)cc1: 0.085